Computed enthalpies of isomers of C7H11N5O3 (isolated molecules, 298.15 K, ±0.2 kcal/mol)

isomer	ΔH relative to the lowest isomer listed (kcal/mol)
C[C@](/C=N/O)(NN)Oc1ccc(O)nn1	0.0
C[C@](/C=N\O)(NN)Oc1ccc(O)nn1	2.0